## Tautomeric equilibria (calculated, gas phase, 298.15 K, ±1.9 kJ/mol)

tautomer A	tautomer B	ΔH (A to B) (kJ/mol)	ΔG (A to B) (kJ/mol)
CC(=O)OC=CCCN	C=C(O)OC=CCCN	111.4	111.7
CC(=O)OCC=CC(=O)O	C=C(O)OCC=CC(=O)O	108.5	111.1
CC(=O)OCC=CC(C)(C)C	C=C(O)OCC=CC(C)(C)C	108.0	110.0
CC(=O)OCC=CC(C)C	C=C(O)OCC=CC(C)C	109.2	112.3
CC(=O)OCC=CC(F)(F)F	C=C(O)OCC=CC(F)(F)F	109.2	111.6
CC(=O)OCC=CC1CC1	C=C(O)OCC=CC1CC1	113.4	115.2
CC(=O)OCC=CC1CO1	C=C(O)OCC=CC1CO1	108.6	110.2
CC(=O)OCC=CC=O	C=C(O)OCC=CC=O	111.8	115.2